## Geometry (computed, isolated molecules, Å, at the energy minimum)

### C[Si](C)(C)[C@@H](O)/C=C\CF, C7H15FOSi

25
C7H15FOSi
C 1.6697 -0.0648 -0.5801
F 3.5756 1.4446 1.9582
C -1.3921 -0.1077 -2.0943
H -1.2277 -1.0620 -2.5952
Si -1.1251 -0.2822 -0.2584
H -0.7099 0.6250 -2.5270
C 0.6351 -0.9390 0.0461
H 1.7719 0.5594 2.0452
H -2.1923 -2.4833 0.0211
H -0.5534 2.0944 0.1656
H -1.0392 1.2899 1.6623
H 1.5522 -2.6218 -0.3663
C 2.2919 1.3000 1.4393
H 1.8107 -0.2348 -1.6426
O 0.6733 -2.2620 -0.5084
H 0.7808 -0.9859 1.1325
C -1.2517 1.3747 0.5950
H -2.4111 0.2165 -2.3101
H -2.1700 -1.6081 1.5517
H -3.3565 -1.1861 0.3167
C 2.3808 0.9038 0.0076
H 3.0765 1.4842 -0.5858
H -2.2574 1.7849 0.4926
H 1.7928 2.2628 1.5572
C -2.3249 -1.5024 0.4771

Rotational constants (GHz): 1.662, 0.593, 0.542

### O=C(Nc1cnno1)N[C@@]1(NC(=O)c2ncncn2)CC[C@@H]1Br, C11H11BrN8O3

34
C11H11BrN8O3
C 5.1013 1.1723 0.9863
H 0.6636 0.6194 -0.8202
O -0.6454 -0.4740 -2.0444
H 0.0389 -2.7348 2.8545
H 1.3681 -2.0991 0.8297
N 6.2508 2.4044 -0.3933
Br -1.6687 0.4041 3.1097
H 4.9502 0.5693 1.8563
C 4.2367 1.5525 0.0039
H -4.7546 0.1159 -4.3568
C -0.2651 -0.6082 2.2431
N 2.9096 1.3191 -0.2470
N -3.8817 0.1477 -0.7270
C -5.1193 0.3602 -1.1697
H -5.8836 0.5451 -0.4272
N -5.4922 0.3626 -2.4462
C 2.1129 0.5553 0.5914
H -2.1804 -0.0196 0.6639
C -4.5012 0.1274 -3.3055
O 2.5553 0.0328 1.5942
H 2.5108 1.7960 -1.0370
C -0.1042 -0.4891 0.7131
C -2.9821 -0.0717 -1.6859
N -1.3911 -0.2946 0.0936
N 6.3062 1.7414 0.6564
C -0.4282 -2.1244 2.0888
O 4.8565 2.3099 -0.8851
H -0.0773 -2.5765 -0.1103
H -1.4713 -2.4075 1.9704
N 0.8087 0.4982 0.1743
N -3.2263 -0.0948 -2.9901
C 0.2923 -1.9918 0.7265
H 0.6604 -0.3398 2.7342
C -1.5497 -0.3078 -1.2446

Rotational constants (GHz): 0.303, 0.111, 0.089

### O=C(Nc1cnno1)N[C@@]1(NC(=O)c2ncncn2)CC[C@H]1Br, C11H11BrN8O3

34
C11H11BrN8O3
H -1.4480 0.8408 3.1590
N 1.6080 1.9151 -5.3577
H -2.4437 -5.2906 -0.6641
H -0.1067 3.4466 2.2634
N -0.3789 1.5805 0.0827
N -1.9751 -3.3692 -0.0870
O -2.2719 -0.6293 0.2357
N -0.2532 -0.5137 1.2697
N -0.5304 -5.2436 0.1063
H 0.0125 2.7244 3.8855
C -1.1986 1.5721 2.3970
O 0.5571 2.1938 -4.3487
C -0.0720 2.5165 2.8237
C 0.3641 -4.4168 0.6396
H 1.2709 0.7787 2.9167
C 0.9180 1.5113 2.1936
C -1.0005 -2.6481 0.4540
H -0.6458 2.3157 -2.2599
C 1.0250 1.6772 -3.2256
Br -2.8644 2.3598 1.8292
H 1.3161 -4.8377 0.9333
N 2.5177 1.3077 -4.7683
H 1.7512 1.9006 1.6201
N 0.2129 1.8092 -2.1300
H 2.9119 0.6141 -2.7634
C -1.2564 -1.1629 0.6325
C -0.2420 0.9251 1.3590
C 0.5668 1.3338 -0.8783
H -1.3389 1.6835 -0.2174
C -1.6797 -4.6590 -0.2314
O 1.6268 0.7815 -0.6688
N 0.1878 -3.1126 0.8431
H 0.6117 -1.0172 1.3937
C 2.2478 1.1127 -3.4370

Rotational constants (GHz): 0.190, 0.166, 0.105

### C=C[C@@H](O)O/C(=C/OC(F)(F)F)c1nnc(C#N)s1, C9H6F3N3O3S

25
C9H6F3N3O3S
N 5.7806 -0.4187 -2.2434
O -2.4115 -0.8809 -0.2145
H -3.0809 -0.7241 0.4589
C 0.0985 0.5066 0.4057
C 4.7600 -0.4437 -1.6982
H -1.3525 2.0339 0.6265
O -0.6128 -0.3715 1.1684
N 2.9888 -1.4694 -0.4442
F 0.5600 4.5905 -1.4079
C 3.4931 -0.4226 -1.0443
H -0.7723 -2.7015 2.0955
C -1.2908 -1.3965 0.4211
C -0.3106 3.7911 -0.8344
C -0.3934 1.7374 0.2339
F -0.8923 4.4317 0.1752
O 0.3644 2.6925 -0.4081
C 1.3875 0.0376 -0.1004
H -3.5237 -2.9511 0.7443
C -2.7286 -3.1505 1.4493
H -2.8910 -3.9300 2.1782
C -1.5801 -2.4803 1.4114
N 1.7785 -1.2002 0.0985
S 2.5155 0.9896 -0.9954
F -1.2596 3.4768 -1.7076
H -0.6271 -1.7467 -0.3684

Rotational constants (GHz): 0.298, 0.293, 0.156

### C=C[C@@H](O)O/C(=C\OC(F)(F)F)c1nnc(C#N)s1, C9H6F3N3O3S

25
C9H6F3N3O3S
C -0.4257 0.3744 0.2123
C 1.3169 -2.3203 -1.4536
H 0.4084 -2.8704 -1.6579
N -3.1855 2.5960 -0.5435
C 1.2181 -1.3234 -0.3448
H 2.4598 -3.2801 -2.9250
F 2.1390 -0.3836 3.8706
F -0.0084 -0.2802 4.0184
F 1.1329 1.5194 3.7897
C 2.4336 -2.5407 -2.1388
N -2.2029 2.0732 0.2261
C -3.2357 2.0207 -1.7190
O 0.0355 -0.5509 -0.6583
C 1.0640 0.2408 3.4377
C -1.5375 1.1237 -0.3788
C -4.1844 2.3895 -2.7167
S -2.0694 0.7846 -1.9773
O 2.3405 -0.5236 -0.2947
N -4.9372 2.6561 -3.5546
H 1.0378 -1.8154 0.6123
H -0.5475 1.4942 1.9790
H 2.4308 -0.1865 0.6006
O 1.0280 0.0897 2.0881
C -0.0451 0.6978 1.4543
H 3.3342 -1.9852 -1.9261

Rotational constants (GHz): 0.470, 0.195, 0.144

### O=C(/C=C/O)CF, C4H5FO2

12
C4H5FO2
C 1.0278 1.4573 0.0243
H 0.5623 2.1684 -0.6428
H 2.5218 1.2699 1.1710
O -1.3253 0.6159 -1.2522
C 0.4962 0.2430 0.2272
H -2.3322 -1.3597 0.1935
F -0.5792 -2.2361 0.6622
C -1.3333 -1.4850 -0.2207
H -1.3978 -2.0194 -1.1667
H 0.9505 -0.4771 0.8924
C -0.7373 -0.1133 -0.4754
O 2.1465 1.9361 0.5873

Rotational constants (GHz): 4.767, 1.507, 1.153